**Calculated effects of one substituent (isolated molecules, 298.15 K, ±0.6 kcal/mol)**

**Bond dissociation enthalpy**

| substituent | molecule | product | bond dissociation enthalpy (kcal/mol) |
| --- | --- | --- | --- |
| carbamoyl | NC(=O)c1cccc(CC[N+](=O)[O-])c1 | NC(=O)c1[c]c(CC[N+](=O)[O-])ccc1 + [H] | 110.8 |
| dimethylamino | CN(C)c1cccc(CC[N+](=O)[O-])c1 | CN(C)c1[c]c(CC[N+](=O)[O-])ccc1 + [H] | 111.6 |
| methylthio | CSc1cccc(CC[N+](=O)[O-])c1 | CSc1[c]c(CC[N+](=O)[O-])ccc1 + [H] | 112.2 |
| methyl | Cc1cccc(CC[N+](=O)[O-])c1 | Cc1[c]c(CC[N+](=O)[O-])ccc1 + [H] | 112.5 |
| methoxy | COc1cccc(CC[N+](=O)[O-])c1 | COc1[c]c(CC[N+](=O)[O-])ccc1 + [H] | 112.9 |
| amino | Nc1cccc(CC[N+](=O)[O-])c1 | Nc1[c]c(CC[N+](=O)[O-])ccc1 + [H] | 113.7 |
| methoxycarbonyl | COC(=O)c1cccc(CC[N+](=O)[O-])c1 | COC(=O)c1[c]c(CC[N+](=O)[O-])ccc1 + [H] | 113.7 |
| ethynyl | C#Cc1cccc(CC[N+](=O)[O-])c1 | C#Cc1[c]c(CC[N+](=O)[O-])ccc1 + [H] | 113.8 |
| trifluoromethyl | O=[N+]([O-])CCc1cccc(C(F)(F)F)c1 | O=[N+]([O-])CCc1[c]c(C(F)(F)F)ccc1 + [H] | 113.9 |
| cyano | N#Cc1cccc(CC[N+](=O)[O-])c1 | N#Cc1[c]c(CC[N+](=O)[O-])ccc1 + [H] | 114.3 |
| methylsulfonyl | CS(=O)(=O)c1cccc(CC[N+](=O)[O-])c1 | CS(=O)(=O)c1[c]c(CC[N+](=O)[O-])ccc1 + [H] | 114.4 |
| fluoro | O=[N+]([O-])CCc1cccc(F)c1 | O=[N+]([O-])CCc1[c]c(F)ccc1 + [H] | 115.1 |

**Deprotonation enthalpy**

| substituent | molecule | product | deprotonation enthalpy (kcal/mol) |
| --- | --- | --- | --- |
| nitro | CS(=O)(=O)c1cccc(NC(=O)C[N+](=O)[O-])c1 | CS(=O)(=O)c1cccc([N-]C(=O)C[N+](=O)[O-])c1 | 325.8 |
| cyano | CS(=O)(=O)c1cccc(NC(=O)CC#N)c1 | CS(=O)(=O)c1cccc([N-]C(=O)CC#N)c1 | 328.0 |
| carbamoyl | CS(=O)(=O)c1cccc(NC(=O)CC(N)=O)c1 | CS(=O)(=O)c1cccc([N-]C(=O)CC(N)=O)c1 | 329.7 |
| hydroxy | CS(=O)(=O)c1cccc(NC(=O)CO)c1 | CS(=O)(=O)c1cccc([N-]C(=O)CO)c1 | 330.0 |
| acetamido | CC(=O)NCC(=O)Nc1cccc(S(C)(=O)=O)c1 | CC(=O)NCC(=O)[N-]c1cccc(S(C)(=O)=O)c1 | 331.0 |
| chloro | CS(=O)(=O)c1cccc(NC(=O)CCl)c1 | CS(=O)(=O)c1cccc([N-]C(=O)CCl)c1 | 334.2 |
| vinyl | C=CCC(=O)Nc1cccc(S(C)(=O)=O)c1 | C=CCC(=O)[N-]c1cccc(S(C)(=O)=O)c1 | 336.9 |
| tert-butyl | CC(C)(C)CC(=O)Nc1cccc(S(C)(=O)=O)c1 | CC(C)(C)CC(=O)[N-]c1cccc(S(C)(=O)=O)c1 | 337.1 |
| amino | CS(=O)(=O)c1cccc(NC(=O)CN)c1 | CS(=O)(=O)c1cccc([N-]C(=O)CN)c1 | 337.6 |
| aminomethyl | CS(=O)(=O)c1cccc(NC(=O)CCN)c1 | CS(=O)(=O)c1cccc([N-]C(=O)CCN)c1 | 338.3 |
| methyl | CCC(=O)Nc1cccc(S(C)(=O)=O)c1 | CCC(=O)[N-]c1cccc(S(C)(=O)=O)c1 | 338.4 |
| methoxy | COCC(=O)Nc1cccc(S(C)(=O)=O)c1 | COCC(=O)[N-]c1cccc(S(C)(=O)=O)c1 | 338.6 |